## Calculated proton affinities (gas phase, 298.15 K, ±0.5 kcal/mol)

### CC(C)c1csc(F)n1

ion formed: atom, proton affinity (kcal/mol)
- CC(C)c1csc(F)[nH+]1: N, 211.1

### CC(C)c1csc(N(C)C)n1

- CC(C)c1csc(N(C)C)[nH+]1: N, 232.9
- CC(C)c1csc([NH+](C)C)n1: N, 215.9